Heats of reaction, computed (isolated molecules, 298.15 K, ±3 kJ/mol):

| reaction | reaction enthalpy (kJ/mol) |
| --- | --- |
| CC(C=O)CC=O + C#N (hydrogen cyanide) ⇌ CC(C=O)CC(O)C#N | -59.2 |
| CCc1cocc1C(=O)OC + ClCl (chlorine) ⇌ CCc1cocc1C(=O)OCCl + Cl (hydrogen chloride) | -118.8 |
| CC(=O)Nc1cncc(OC(C)=O)c1 + ClCl (chlorine) ⇌ CC(=O)Nc1cncc(OC(C)=O)c1Cl + Cl (hydrogen chloride) | -116.8 |
| COC(=O)c1cocc1N + O[N+](=O)[O-] (nitric acid) ⇌ COC(=O)c1coc([N+](=O)[O-])c1N + O (water) | -134.5 |
| CP(C)C1=CC1 + Cl (hydrogen chloride) ⇌ CP(C)C1(Cl)CC1 | -155.7 |
| O=[N+]([O-])C1=CC(Cc2ccccc2)C1 + [H][H] (hydrogen) ⇌ O=[N+]([O-])C1CC(Cc2ccccc2)C1 | -147.5 |